Heats of reaction, computed (isolated molecules, 298.15 K, machine-learned potential, ±0.03 eV):

reaction	type	reaction enthalpy (eV)
OCc1cnc(Cl)cn1 = O=Cc1cnc(Cl)cn1 + hydrogen, [H][H]	loss of hydrogen from the alcohol	0.774
OCc1cnc(S)cn1 + chlorine, ClCl = OC(Cl)c1cnc(S)cn1 + hydrogen chloride, Cl	chlorination of a saturated carbon	-1.434
Oc1cnc(-c2ccccc2)cn1 + chlorine, ClCl = Oc1cnc(-c2ccccc2)c(Cl)n1 + hydrogen chloride, Cl	chlorination of the aromatic ring	-1.183
Oc1cnc(Br)cn1 + hydrogen chloride, Cl = Oc1cnc(Cl)cn1 + hydrogen bromide, Br	exchange of bromine for chlorine	0.031